Electron affinities of radicals (computed, isolated molecules, 298.15 K, ±1.9 kJ/mol)

radical	anion	electron affinity (kJ/mol)
COCC=C[CH]C=O	COCC=C[CH-]C=O	188